Effects of one substituent, calculated (isolated molecules, 298.15 K, from a machine-learned potential, ±0.02 eV)

**Bond dissociation enthalpy**

substituent	molecule	product	bond dissociation enthalpy (eV)
amino	NCCOC(=O)CN	N[CH]C(=O)OCCN + [H]	3.514
dimethylamino	CN(C)CC(=O)OCCN	CN(C)[CH]C(=O)OCCN + [H]	3.521
vinyl	C=CCC(=O)OCCN	C=C[CH]C(=O)OCCN + [H]	3.534
mercapto	NCCOC(=O)CS	NCCOC(=O)[CH]S + [H]	3.652
acetamido	CC(=O)NCC(=O)OCCN	CC(=O)N[CH]C(=O)OCCN + [H]	3.656
hydroxy	NCCOC(=O)CO	NCCOC(=O)[CH]O + [H]	3.680
phenyl	NCCOC(=O)Cc1ccccc1	NCCOC(=O)[CH]c1ccccc1 + [H]	3.706
ethynyl	C#CCC(=O)OCCN	C#C[CH]C(=O)OCCN + [H]	3.743
methylthio	CSCC(=O)OCCN	CS[CH]C(=O)OCCN + [H]	3.757
methoxy	COCC(=O)OCCN	CO[CH]C(=O)OCCN + [H]	3.813
cyclopropyl	NCCOC(=O)CC1CC1	NCCOC(=O)[CH]C1CC1 + [H]	3.908
nitrosooxy	NCCOC(=O)CON=O	NCCOC(=O)[CH]ON=O + [H]	3.922
cyano	N#CCC(=O)OCCN	N#C[CH]C(=O)OCCN + [H]	3.947
formyl	NCCOC(=O)CC=O	NCCOC(=O)[CH]C=O + [H]	3.979
chloro	NCCOC(=O)CCl	NCCOC(=O)[CH]Cl + [H]	3.990
acetyl	CC(=O)CC(=O)OCCN	CC(=O)[CH]C(=O)OCCN + [H]	4.021
fluoro	NCCOC(=O)CF	NCCOC(=O)[CH]F + [H]	4.054
methyl	CCC(=O)OCCN	C[CH]C(=O)OCCN + [H]	4.060
bromo	NCCOC(=O)CBr	NCCOC(=O)[CH]Br + [H]	4.069
acetoxy	CC(=O)OCC(=O)OCCN	CC(=O)O[CH]C(=O)OCCN + [H]	4.076
ethyl	CCCC(=O)OCCN	CC[CH]C(=O)OCCN + [H]	4.081
carboxy	NCCOC(=O)CC(=O)O	NCCOC(=O)[CH]C(=O)O + [H]	4.096
carbamoyl	NCCOC(=O)CC(N)=O	NCCOC(=O)[CH]C(N)=O + [H]	4.108
isopropyl	CC(C)CC(=O)OCCN	CC(C)[CH]C(=O)OCCN + [H]	4.113
tert-butyl	CC(C)(C)CC(=O)OCCN	CC(C)(C)[CH]C(=O)OCCN + [H]	4.115
benzyl	NCCOC(=O)CCc1ccccc1	NCCOC(=O)[CH]Cc1ccccc1 + [H]	4.161
fluoromethyl	NCCOC(=O)CCF	NCCOC(=O)[CH]CF + [H]	4.164
hydroxymethyl	NCCOC(=O)CCO	NCCOC(=O)[CH]CO + [H]	4.175
aminomethyl	NCCOC(=O)CCN	NC[CH]C(=O)OCCN + [H]	4.191
trimethylsilyl	C[Si](C)(C)CC(=O)OCCN	C[Si](C)(C)[CH]C(=O)OCCN + [H]	4.218
methoxycarbonyl	COC(=O)CC(=O)OCCN	COC(=O)[CH]C(=O)OCCN + [H]	4.226
H	CC(=O)OCCN	[CH2]C(=O)OCCN + [H]	4.273
nitro	NCCOC(=O)C[N+](=O)[O-]	NCCOC(=O)[CH][N+](=O)[O-] + [H]	4.289
trifluoromethyl	NCCOC(=O)CC(F)(F)F	NCCOC(=O)[CH]C(F)(F)F + [H]	4.348
methylsulfonyl	CS(=O)(=O)CC(=O)OCCN	CS(=O)(=O)[CH]C(=O)OCCN + [H]	4.408

substituent	molecule	product	bond dissociation enthalpy (eV)
fluoro	O=C(NCCc1ccccc1)c1cccc(F)c1	O=[C]NCCc1ccccc1 + Fc1c[c]ccc1	4.414
H	O=C(NCCc1ccccc1)c1ccccc1	O=[C]NCCc1ccccc1 + [c]1ccccc1	4.414
chloro	O=C(NCCc1ccccc1)c1cccc(Cl)c1	O=[C]NCCc1ccccc1 + Clc1c[c]ccc1	4.416
methyl	Cc1cccc(C(=O)NCCc2ccccc2)c1	Cc1c[c]ccc1 + O=[C]NCCc1ccccc1	4.416
mercapto	O=C(NCCc1ccccc1)c1cccc(S)c1	O=[C]NCCc1ccccc1 + Sc1c[c]ccc1	4.417
bromo	O=C(NCCc1ccccc1)c1cccc(Br)c1	O=[C]NCCc1ccccc1 + Brc1c[c]ccc1	4.418
amino	Nc1cccc(C(=O)NCCc2ccccc2)c1	Nc1c[c]ccc1 + O=[C]NCCc1ccccc1	4.431
hydroxy	O=C(NCCc1ccccc1)c1cccc(O)c1	O=[C]NCCc1ccccc1 + Oc1c[c]ccc1	4.440

**Deprotonation enthalpy**

substituent	molecule	product	deprotonation enthalpy (eV)
nitro	COC(=O)c1cc([N+](=O)[O-])n[nH]1	COC(=O)c1cc([N+](=O)[O-])n[n-]1	14.131
carboxy	COC(=O)c1cc(C(=O)O)n[nH]1	COC(=O)c1cc(C(=O)O)n[n-]1	14.182
methylsulfonyl	COC(=O)c1cc(S(C)(=O)=O)n[nH]1	COC(=O)c1cc(S(C)(=O)=O)n[n-]1	14.209
cyano	COC(=O)c1cc(C#N)n[nH]1	COC(=O)c1cc(C#N)n[n-]1	14.215
trifluoromethyl	COC(=O)c1cc(C(F)(F)F)n[nH]1	COC(=O)c1cc(C(F)(F)F)n[n-]1	14.413
formyl	COC(=O)c1cc(C=O)n[nH]1	COC(=O)c1cc(C=O)n[n-]1	14.422
carbamoyl	COC(=O)c1cc(C(N)=O)n[nH]1	COC(=O)c1cc(C(N)=O)n[n-]1	14.508
acetyl	COC(=O)c1cc(C(C)=O)n[nH]1	COC(=O)c1cc(C(C)=O)n[n-]1	14.509
bromo	COC(=O)c1cc(Br)n[nH]1	COC(=O)c1cc(Br)n[n-]1	14.563
chloro	COC(=O)c1cc(Cl)n[nH]1	COC(=O)c1cc(Cl)n[n-]1	14.600
acetoxy	COC(=O)c1cc(OC(C)=O)n[nH]1	COC(=O)c1cc(OC(C)=O)n[n-]1	14.621
ethynyl	C#Cc1cc(C(=O)OC)[nH]n1	C#Cc1cc(C(=O)OC)[n-]n1	14.640
acetamido	COC(=O)c1cc(NC(C)=O)n[nH]1	COC(=O)c1cc(NC(C)=O)n[n-]1	14.683
hydroxymethyl	COC(=O)c1cc(CO)n[nH]1	COC(=O)c1cc(CO)n[n-]1	14.690
fluoro	COC(=O)c1cc(F)n[nH]1	COC(=O)c1cc(F)n[n-]1	14.710
mercapto	COC(=O)c1cc(S)n[nH]1	COC(=O)c1cc(S)n[n-]1	14.711
phenyl	COC(=O)c1cc(-c2ccccc2)n[nH]1	COC(=O)c1cc(-c2ccccc2)n[n-]1	14.721
methylthio	COC(=O)c1cc(SC)n[nH]1	COC(=O)c1cc(SC)n[n-]1	14.759
vinyl	C=Cc1cc(C(=O)OC)[nH]n1	C=Cc1cc(C(=O)OC)[n-]n1	14.818
aminomethyl	COC(=O)c1cc(CN)n[nH]1	COC(=O)c1cc(CN)n[n-]1	14.848
benzyl	COC(=O)c1cc(Cc2ccccc2)n[nH]1	COC(=O)c1cc(Cc2ccccc2)n[n-]1	14.857
hydroxy	COC(=O)c1cc(O)n[nH]1	COC(=O)c1cc(O)n[n-]1	14.893
tert-butyl	COC(=O)c1cc(C(C)(C)C)n[nH]1	COC(=O)c1cc(C(C)(C)C)n[n-]1	14.930
methoxy	COC(=O)c1cc(OC)n[nH]1	COC(=O)c1cc(OC)n[n-]1	14.963
H	COC(=O)c1ccn[nH]1	COC(=O)c1ccn[n-]1	14.967
isopropyl	COC(=O)c1cc(C(C)C)n[nH]1	COC(=O)c1cc(C(C)C)n[n-]1	14.971
cyclopropyl	COC(=O)c1cc(C2CC2)n[nH]1	COC(=O)c1cc(C2CC2)n[n-]1	14.982
ethyl	CCc1cc(C(=O)OC)[nH]n1	CCc1cc(C(=O)OC)[n-]n1	14.994
dimethylamino	COC(=O)c1cc(N(C)C)n[nH]1	COC(=O)c1cc(N(C)C)n[n-]1	15.005
methyl	COC(=O)c1cc(C)n[nH]1	COC(=O)c1cc(C)n[n-]1	15.018
amino	COC(=O)c1cc(N)n[nH]1	COC(=O)c1cc(N)n[n-]1	15.035